## Computed vibrations (gas phase, harmonic)

### COCC(=O)N(C)CC(=O)OC, C7H13NO4

Frequencies (harmonic, cm-1): 38, 49, 86, 95, 116, 130, 143, 158, 162, 182, 252, 264, 307, 356, 405, 409, 431, 482, 583, 587, 704, 740, 786, 910, 951, 980, 1013, 1033, 1060, 1133, 1158, 1174, 1185, 1188, 1218, 1224, 1252, 1268, 1313, 1321, 1377, 1407, 1439, 1468, 1478, 1481, 1487, 1497, 1501, 1503, 1507, 1509, 1512, 1534, 1729, 1810, 3016, 3038, 3045, 3056, 3067, 3088, 3102, 3104, 3147, 3149, 3150, 3176, 3183
Zero-point energy: 547 kJ/mol
Entropy at 298.15 K (vibrations below 60 cm^-1 counted as 60): 489.2 J/(mol K)
Rotational constants (GHz): 1.380, 0.712, 0.561

### NNc1nsc(C=O)c1/N=N\c1nc(CCCC2SCCS2)n[nH]1, C12H16N8OS3

Frequencies (harmonic, cm-1): 14, 16, 25, 28, 46, 51, 61, 86, 96, 121, 127, 143, 147, 166, 176, 198, 226, 235, 250, 259, 286, 296, 317, 328, 365, 376, 391, 445, 466, 483, 493, 515, 551, 568, 584, 621, 647, 674, 682, 694, 701, 708, 714, 736, 755, 771, 775, 820, 852, 870, 882, 897, 957, 973, 991, 996, 1001, 1004, 1029, 1038, 1067, 1080, 1098, 1120, 1129, 1145, 1170, 1175, 1183, 1200, 1235, 1263, 1272, 1282, 1298, 1314, 1326, 1348, 1351, 1356, 1362, 1367, 1389, 1399, 1467, 1468, 1474, 1477, 1484, 1487, 1501, 1517, 1520, 1541, 1556, 1576, 1700, 1736, 2990, 3014, 3038, 3057, 3058, 3060, 3064, 3091, 3097, 3113, 3115, 3128, 3456, 3549, 3565, 3655
Zero-point energy: 791 kJ/mol
Entropy at 298.15 K (vibrations below 60 cm^-1 counted as 60): 685.4 J/(mol K)
Rotational constants (GHz): 0.359, 0.098, 0.088

### CCc1ccc2cc(CC)oc2c1, C12H14O

Frequencies (harmonic, cm-1): 32, 59, 72, 119, 174, 216, 223, 245, 274, 330, 352, 417, 434, 478, 484, 575, 655, 657, 695, 756, 763, 790, 793, 806, 835, 843, 879, 932, 956, 962, 990, 1000, 1079, 1080, 1091, 1097, 1143, 1156, 1170, 1222, 1270, 1276, 1298, 1311, 1346, 1360, 1367, 1385, 1411, 1415, 1469, 1484, 1495, 1503, 1505, 1513, 1515, 1530, 1626, 1653, 1671, 3036, 3041, 3045, 3048, 3082, 3098, 3116, 3118, 3126, 3134, 3170, 3192, 3196, 3256
Zero-point energy: 603 kJ/mol
Entropy at 298.15 K (vibrations below 60 cm^-1 counted as 60): 454.0 J/(mol K)
Rotational constants (GHz): 2.201, 0.406, 0.362

### CSC[C@@H](O)[C@H](O)N(C)C, C6H15NO2S

Frequencies (harmonic, cm-1): 63, 66, 78, 120, 134, 171, 206, 222, 235, 253, 283, 312, 348, 390, 419, 481, 486, 548, 591, 651, 695, 750, 846, 879, 954, 979, 994, 1047, 1068, 1075, 1106, 1110, 1122, 1189, 1198, 1249, 1257, 1283, 1307, 1331, 1340, 1366, 1401, 1428, 1443, 1446, 1454, 1472, 1482, 1489, 1491, 1507, 1514, 1529, 2999, 3003, 3010, 3055, 3064, 3077, 3080, 3095, 3117, 3128, 3128, 3144, 3161, 3726, 3792
Zero-point energy: 571 kJ/mol
Entropy at 298.15 K (vibrations below 60 cm^-1 counted as 60): 464.1 J/(mol K)
Rotational constants (GHz): 1.476, 0.820, 0.655

### COc1c2ccccc2cc2ncc(C=O)cc12, C15H11NO2

Frequencies (harmonic, cm-1): 48, 75, 106, 118, 122, 142, 167, 208, 243, 260, 287, 294, 339, 365, 429, 431, 487, 505, 517, 531, 579, 603, 627, 661, 687, 733, 757, 767, 798, 814, 866, 880, 896, 902, 930, 975, 983, 999, 1001, 1015, 1022, 1031, 1119, 1132, 1159, 1180, 1182, 1205, 1220, 1232, 1287, 1302, 1327, 1379, 1394, 1408, 1420, 1445, 1452, 1480, 1491, 1499, 1511, 1517, 1568, 1602, 1628, 1658, 1673, 1750, 2928, 3023, 3092, 3153, 3180, 3182, 3183, 3191, 3199, 3204, 3213
Zero-point energy: 586 kJ/mol
Entropy at 298.15 K (vibrations below 60 cm^-1 counted as 60): 497.2 J/(mol K)
Rotational constants (GHz): 0.970, 0.268, 0.214

### N#CCC(=O)[C@@H](N)O, C4H6N2O2

Frequencies (harmonic, cm-1): 46, 66, 124, 241, 292, 341, 345, 374, 399, 491, 512, 573, 692, 788, 854, 931, 973, 1082, 1140, 1190, 1199, 1251, 1290, 1317, 1399, 1444, 1476, 1674, 1786, 2304, 3053, 3075, 3140, 3512, 3605, 3730
Zero-point energy: 279 kJ/mol
Entropy at 298.15 K (vibrations below 60 cm^-1 counted as 60): 381.0 J/(mol K)
Rotational constants (GHz): 3.125, 1.523, 1.220